# Calculated geometry (isolated molecules, Å, at the energy minimum)

25
C8H12O3S2
H 1.3441 0.1639 0.2705
C 1.0954 -1.2552 2.8283
C 1.2465 2.0828 -0.5808
S 0.2995 3.5296 -0.9623
H 1.7248 -1.0576 3.6828
H -0.1916 0.3624 3.2113
H -0.3240 -3.1248 -1.6296
C -0.8931 -0.6622 1.4280
H -1.7700 -4.0980 -1.2804
C -0.9519 -3.5384 -0.8422
H -0.3312 -4.1858 -0.2275
H 1.2026 3.1556 -3.1337
C 0.1938 3.2244 -2.7319
O 1.2033 4.6888 -0.7869
H 1.3408 -2.0970 2.1985
H -0.3640 2.3044 -2.8996
C 0.7187 1.0112 0.0180
H -0.3297 4.0725 -3.1670
H -1.9215 -0.7821 1.7674
C -1.5015 -2.4163 -0.0187
H 2.3023 2.1567 -0.8122
O -0.5045 -1.8028 0.6746
S -0.9809 0.8253 0.3779
C 0.0422 -0.4817 2.5757
O -2.6502 -2.0754 0.0397

Structure: C=C[C@H](OC(C)=O)S/C=C\[S@](C)=O

25
C8H12O3S2
H 0.6556 -3.8507 1.5290
H -1.9871 1.7956 -2.4325
H 2.1896 1.0047 -1.2176
H -0.4163 -5.1848 1.0103
H -0.1925 0.2543 1.5577
S -1.2386 -3.1005 0.2838
C -0.3767 -4.1839 1.4333
H -1.1509 2.5322 -3.8149
O -2.6674 -3.4854 0.3316
H 0.3846 3.1240 1.0000
C 1.3870 1.0162 -0.4807
H -1.2165 3.3649 -2.2351
H -1.7901 -1.5502 2.0707
H 1.6535 3.0241 2.3467
O 0.8972 1.1624 -3.0742
H -0.8923 -4.1561 2.3909
S 0.9730 -0.7524 -0.3103
C -1.0803 -1.6288 1.2556
C -1.1381 2.4049 -2.7388
H 2.7159 1.1412 1.2336
C 1.2565 2.6431 1.4176
C -0.2169 -0.6513 0.9632
C 0.1221 1.7065 -2.3379
O 0.2853 1.7527 -0.9868
C 1.8436 1.6175 0.8051

Structure: C=C[C@H](OC(C)=O)S/C=C\[S@@](C)=O